**Calculated heats of reaction (gas phase, 298.15 K, ±0.03 eV)**

reaction: type | heat of reaction (eV) | Gibbs energy of reaction (eV)
acetylene, C#C + C#CN1CCC(C)C1 → C#CC1CCN(C#C)C1 + methane, C: reverse of the exchange of groups with methane | -0.260 | -0.269
C#CC1CCN(C#C)C1Cl + hydrogen chloride, Cl → C#CC1CCN(C#C)C1 + chlorine, ClCl: reverse of the chlorination of a saturated carbon | 1.448 | 1.418
acetylene, C#C + CC1CCN(C(=O)O)C1 → C#CC1CCN(C(=O)O)C1 + methane, C: reverse of the exchange of groups with methane | -0.250 | -0.253
C#CC1CCN(C(=O)OC)C1 + water, O → C#CC1CCN(C(=O)O)C1 + methanol, CO: reverse of the esterification with methanol | 0.179 | 0.131
C#CC1CN(C(C)(C)C)CC1Cl + hydrogen chloride, Cl → C#CC1CCN(C(C)(C)C)C1 + chlorine, ClCl: reverse of the chlorination of a saturated carbon | 1.281 | 1.242
C#CC1CC(Cl)N(C(C)(C)C)C1 + hydrogen chloride, Cl → C#CC1CCN(C(C)(C)C)C1 + chlorine, ClCl: reverse of the chlorination of a saturated carbon | 1.617 | 1.577